Computed conformers (isolated molecules, atoms numbered as in the SMILES, hydrogens last, ±0.1 kcal/mol)

CC(=O)N[C@H]1CCC[C@H]1OC(C)=O:

conformer: shape | ΔE (kcal/mol)
- 1: C1-C2-N4-C5 174°; C2-N4-C5-C6 72°; C8-C9-O10-C11 -159°; C9-O10-C11-C12 173°; hydrogen bond N4-H···O13 2.05 Å | 0.00
- 2: C1-C2-N4-C5 -176°; C2-N4-C5-C6 99°; C8-C9-O10-C11 -82°; C9-O10-C11-C12 180° | 0.48
- 3: C1-C2-N4-C5 166°; C2-N4-C5-C6 162°; C8-C9-O10-C11 -152°; C9-O10-C11-C12 178° | 0.88
- 4: C1-C2-N4-C5 -175°; C2-N4-C5-C6 -58°; C8-C9-O10-C11 -172°; C9-O10-C11-C12 179° | 1.30
- 5: C1-C2-N4-C5 172°; C2-N4-C5-C6 75°; C8-C9-O10-C11 -77°; C9-O10-C11-C12 179° | 1.61

CC(=O)N[C@H]1CCC[C@@H]1OC(C)=O:

- 1: C1-C2-N4-C5 173°; C2-N4-C5-C6 69°; C8-C9-O10-C11 157°; C9-O10-C11-C12 -176°; hydrogen bond N4-H···O13 2.10 Å | 0.00
- 2: C1-C2-N4-C5 -170°; C2-N4-C5-C6 -68°; C8-C9-O10-C11 176°; C9-O10-C11-C12 -175° | 0.09
- 3: C1-C2-N4-C5 168°; C2-N4-C5-C6 157°; C8-C9-O10-C11 160°; C9-O10-C11-C12 171° | 0.42
- 4: C1-C2-N4-C5 -177°; C2-N4-C5-C6 -57°; C8-C9-O10-C11 79°; C9-O10-C11-C12 180° | 2.13
- 5: C1-C2-N4-C5 -10°; C2-N4-C5-C6 162°; C8-C9-O10-C11 166°; C9-O10-C11-C12 180° | 3.08

CC(C)C[C@H](C)CCN:

- 1: C1-C2-C4-C5 56°; C2-C4-C5-C6 -178°; C4-C5-C7-C8 179°; C5-C7-C8-N9 60°; C7-C8-N9-H27 -70° | 0.00
- 2: C1-C2-C4-C5 -57°; C2-C4-C5-C6 -59°; C4-C5-C7-C8 -175°; C5-C7-C8-N9 57°; C7-C8-N9-H27 179° | 0.06
- 3: C1-C2-C4-C5 179°; C2-C4-C5-C6 -56°; C4-C5-C7-C8 -60°; C5-C7-C8-N9 -58°; C7-C8-N9-H27 62° | 0.20
- 4: C1-C2-C4-C5 -180°; C2-C4-C5-C6 -178°; C4-C5-C7-C8 -180°; C5-C7-C8-N9 175°; C7-C8-N9-H27 59° | 0.30
- 5: C1-C2-C4-C5 180°; C2-C4-C5-C6 -58°; C4-C5-C7-C8 -172°; C5-C7-C8-N9 173°; C7-C8-N9-H27 179° | 0.45